A relaxed molecule, calculated positions (Å). Atoms in the order of the SMILES, hydrogens last

{"atoms": ["C", "C", "C", "C", "C", "C", "C", "C", "F", "C", "C", "H", "H", "H", "H", "H", "H", "H", "H", "H", "H", "H", "H", "H"],
 "positions": [[1.633, 1.67, -1.821], [1.459, 0.419, -1.399], [0.515, -0.558, -2.026], [-0.584, -1.054, -1.058], [0.011, -1.764, 0.12], [-0.132, -1.366, 1.384], [-0.914, -0.151, 1.783], [-0.009, 0.895, 2.417], [0.566, 0.386, 3.575], [-1.636, 0.469, 0.623], [-1.481, 0.069, -0.638], [1.084, 2.057, -2.67], [2.33, 2.338, -1.334], [2.021, 0.066, -0.541], [0.043, -0.101, -2.898], [1.072, -1.431, -2.377], [-1.181, -1.775, -1.628], [0.605, -2.646, -0.094], [0.344, -1.922, 2.182], [-1.643, -0.431, 2.552], [0.796, 1.169, 1.735], [-0.574, 1.785, 2.694], [-2.302, 1.296, 0.845], [-2.025, 0.578, -1.427]]}

Bonds of each atom but hydrogen, with their lengths:
C1: C2 1.332, H12 1.083, H13 1.081
C2: C1 1.332, C3 1.496, H14 1.085
C3: C2 1.496, C4 1.546, H15 1.092, H16 1.093
C4: C3 1.546, C5 1.499, C11 1.497, H17 1.096
C5: C4 1.499, C6 1.333, H18 1.085
C6: C5 1.333, C7 1.499, H19 1.083
C7: C6 1.499, C8 1.522, C10 1.500, H20 1.096
C8: C7 1.522, F9 1.389, H21 1.090, H22 1.090
F9: C8 1.389
C10: C7 1.500, C11 1.332, H23 1.085
C11: C4 1.497, C10 1.332, H24 1.085

Double bonds: C1=C2, C5=C6, C10=C11

C7 [C@@H]: H20, C8, C10 clockwise seen from C6

SMILES: C=CC[C@H]1C=C[C@@H](CF)C=C1